# Geometry, computed (isolated molecules, Å, at the energy minimum)

14
C5H4F3NO
F 0.2453 2.4241 1.6798
H -2.2414 -1.3684 -2.0197
C 1.1551 1.6078 1.1325
H 1.3055 -1.3601 1.4906
C 0.5413 0.4130 0.5142
H -2.1787 0.2968 -2.0385
H -0.3577 -2.6242 -0.2983
F 1.9993 1.2349 2.0959
F 1.8403 2.3443 0.2498
C -0.7833 -0.5735 -0.9012
C 0.6712 -0.9107 0.7483
O -0.3501 0.6417 -0.4993
N -1.6482 -0.5573 -1.9744
C -0.1985 -1.5684 -0.1797

Structure: Nc1ccc(C(F)(F)F)o1

12
C5H6O
H 1.0282 -2.0964 0.4757
C 0.1853 -1.9427 -0.1872
H -0.5030 -2.7726 -0.2822
C -0.4449 1.5853 0.9927
H 1.4049 0.4003 0.5129
C -0.0240 1.9915 -0.1618
H -1.3149 -0.4309 -0.7170
C 0.3763 0.5918 0.2154
O 0.5018 -1.2752 -1.4117
H 0.0473 2.7575 -0.9098
H -0.9798 1.7695 1.9049
C -0.2773 -0.5782 -0.4320

Structure: C1=CC1[C@@H]1CO1

41
C14H23N3S
C 0.1464 1.2584 -1.6749
H 0.0680 -2.6253 -2.2721
H -0.0426 2.0291 1.4098
C -2.0198 1.2936 3.2447
H -1.7844 3.3459 2.7030
H -1.0744 1.3217 3.7955
H 0.8648 -1.4358 0.1381
C -1.5079 1.0861 0.0926
C 0.5049 -0.4197 -0.0350
H 1.1614 -5.0347 -2.5831
H -1.5273 -1.0291 -0.1100
H -3.1141 -0.1947 2.1061
C -0.9365 -0.2963 0.4494
H 0.2710 1.4970 -2.7314
H -2.3718 -0.7831 3.5731
H 0.7367 1.9795 -1.0903
C 1.9107 -0.3794 -2.0411
H -2.5960 1.0335 0.1687
H -1.0150 3.1273 0.4457
H -3.0263 2.5181 1.7910
H -1.7882 0.8185 -1.9025
N 3.0301 -4.1631 -2.4859
C 1.1252 -2.8336 -2.3080
H 2.9499 1.3389 -1.2155
H -2.8045 1.5103 3.9727
H 1.1366 0.2565 0.5642
H 4.0141 0.1199 -1.9055
H -0.9485 -1.7381 2.0205
C -1.0532 2.2084 1.0319
C 2.0926 -1.8682 -2.1900
C 1.7112 -4.1109 -2.4716
H 1.8684 0.0369 -3.0528
N 0.5998 -0.1119 -1.4551
C 3.1018 0.2662 -1.3262
C -0.9967 -0.6502 1.9382
C -2.2080 -0.1287 2.7153
N -1.2391 1.4328 -1.3124
C -2.0179 2.4053 2.2000
H -0.0946 -0.2744 2.4323
S 3.6159 -2.6380 -2.2894
H 3.2574 -0.1690 -0.3402

Structure: C[C@@H](c1ccns1)N1CN[C@@H]2CCCCC[C@@H]2C1